Computed isomers (gas phase, 298.15 K):

**C9H15NO2 (±0.5 kcal/mol)**

{"isomer": "CC(=O)[C@H]1CCCC[C@@H]1C(N)=O", "enthalpy_above_the_lowest_of_these_kcal_per_mol": 0.0}
{"isomer": "CC(=O)N[C@H]1CCC[C@@H]1C(C)=O", "enthalpy_above_the_lowest_of_these_kcal_per_mol": 8.4}
{"isomer": "CC(=O)N[C@H]1CCC[C@@H](C=O)C1", "enthalpy_above_the_lowest_of_these_kcal_per_mol": 10.0}
{"isomer": "C=C[C@H]1CC[C@@H](C(=O)O)[C@@H](N)C1", "enthalpy_above_the_lowest_of_these_kcal_per_mol": 15.3}
{"isomer": "CC(=O)[C@H]1CC[C@H](C=O)C[C@@H]1N", "enthalpy_above_the_lowest_of_these_kcal_per_mol": 22.8}
{"isomer": "O=[N+]([O-])[C@H]1CCCC[C@@H]1C1CC1", "enthalpy_above_the_lowest_of_these_kcal_per_mol": 92.1}

**C16H23N (±0.3 kcal/mol)**

{"isomer": "c1ccc2c(c1)CC[C@H]1CCCNCC[C@H]1C2", "enthalpy_above_the_lowest_of_these_kcal_per_mol": 0.0}
{"isomer": "c1ccc2c(c1)CC[C@H]1CCCNCC[C@@H]1C2", "enthalpy_above_the_lowest_of_these_kcal_per_mol": 1.0}

**C12H15N5O2S (±0.3 kcal/mol)**

{"isomer": "NC(=O)N1CS[C@](O)(/C=C/c2nncc3c2CCN3)C1", "enthalpy_above_the_lowest_of_these_kcal_per_mol": 0.0}
{"isomer": "NC(=O)N1CS[C@](O)(/C=C\\c2nncc3c2CCN3)C1", "enthalpy_above_the_lowest_of_these_kcal_per_mol": 1.0}

**C4H5F3O3 (±0.2 kcal/mol)**

{"isomer": "O=C[C@H](O)[C@@H](O)C(F)(F)F", "enthalpy_above_the_lowest_of_these_kcal_per_mol": 0.0}
{"isomer": "O=C[C@H](O)[C@H](O)C(F)(F)F", "enthalpy_above_the_lowest_of_these_kcal_per_mol": 1.1}

**C17H18N4OS (±0.3 kcal/mol)**

{"isomer": "N#C[C@]1(/N=C/c2ccccc2)CCC[C@@H](CNc2cocn2)S1", "enthalpy_above_the_lowest_of_these_kcal_per_mol": 0.0}
{"isomer": "N#C[C@]1(/N=C/c2ccccc2)CCC[C@H](CNc2cocn2)S1", "enthalpy_above_the_lowest_of_these_kcal_per_mol": 4.1}
{"isomer": "N#C[C@]1(/N=C\\c2ccccc2)CCC[C@H](CNc2cocn2)S1", "enthalpy_above_the_lowest_of_these_kcal_per_mol": 7.4}
{"isomer": "N#C[C@]1(/N=C\\c2ccccc2)CCC[C@@H](CNc2cocn2)S1", "enthalpy_above_the_lowest_of_these_kcal_per_mol": 8.5}

**C10H13NO2 (±0.2 kcal/mol)**

{"isomer": "COCCO/C=C\\c1ccncc1", "enthalpy_above_the_lowest_of_these_kcal_per_mol": 0.0}
{"isomer": "COCCO/C=C/c1ccncc1", "enthalpy_above_the_lowest_of_these_kcal_per_mol": 0.4}